**Computed reaction enthalpies from bond strengths (isolated molecules, 298.15 K, bond dissociation enthalpies in kJ/mol, machine-learned potential, ±2 kJ/mol)**

CC(CBr)C(=O)N=[N+]=[N-] + C -> CC(C)C(=O)N=[N+]=[N-] + CBr; broken C-C in CC(CBr)C(=O)N=[N+]=[N-] 336.4, C-H in C 438.0; formed C-C in CC(C)C(=O)N=[N+]=[N-] 339.8, C-H in CBr 420.9; ΔH 774.4 - 760.7 = 13.7 kJ/mol

CCCC(CCc1ccccc1)OC + Cl -> COC(Cl)CCc1ccccc1 + CCC; broken C-C in CCCC(CCc1ccccc1)OC 355.4, Cl-H in Cl 431.1; formed C-Cl in COC(Cl)CCc1ccccc1 356.9, C-H in CCC 424.1; ΔH 786.5 - 781.0 = 5.5 kJ/mol

C#CCCC=NC + ClCl -> C#CCCl + CN=CCCl; broken C-C in C#CCCC=NC 284.5, Cl-Cl in ClCl 242.0; formed C-Cl in C#CCCl 291.3, C-Cl in CN=CCCl 301.5; ΔH 526.5 - 592.8 = -66.3 kJ/mol

C=CC(SC#N)c1ccc(C(F)(F)F)cc1 + ClCl -> C=CC(Cl)SC#N + FC(F)(F)c1ccc(Cl)cc1; broken C-C in C=CC(SC#N)c1ccc(C(F)(F)F)cc1 363.2, Cl-Cl in ClCl 242.0; formed C-Cl in C=CC(Cl)SC#N 273.2, C-Cl in FC(F)(F)c1ccc(Cl)cc1 404.6; ΔH 605.2 - 677.8 = -72.6 kJ/mol

CSc1ccc(S(C)(=O)=O)cn1 + Cl -> CCl + CS(=O)(=O)c1ccc(S)nc1; broken C-S in CSc1ccc(S(C)(=O)=O)cn1 319.3, Cl-H in Cl 431.1; formed C-Cl in CCl 349.7, S-H in CS(=O)(=O)c1ccc(S)nc1 368.6; ΔH 750.4 - 718.3 = 32.1 kJ/mol